## Bond strengths, computed (isolated molecules, 298.15 K, some bonds left out, machine-learned potential, ±0.6 kcal/mol)

### NC(=O)C1C(=O)NC(=O)C1[SiH3]

| bond | radicals formed | bond dissociation enthalpy (kcal/mol) |
| --- | --- | --- |
| N-H | NC(=O)C1C(=O)[N]C(=O)C1[SiH3] + [H] | 122.9 |
| N-H | [NH]C(=O)C1C(=O)NC(=O)C1[SiH3] + [H] | 115.3 |
| C-N | [NH2] + O=[C]C1C(=O)NC(=O)C1[SiH3] | 104.9 |
| Si-H | NC(=O)C1C(=O)NC(=O)C1[SiH2] + [H] | 92.5 |
| C-H | NC(=O)C1[C]([SiH3])C(=O)NC1=O + [H] | 91.9 |
| C-H | NC(=O)[C]1C(=O)NC(=O)C1[SiH3] + [H] | 87.3 |
| C-Si | NC(=O)C1[CH]C(=O)NC1=O + [SiH3] | 82.2 |
| C-C | N[C]=O + O=C1[CH]C([SiH3])C(=O)N1 | 81.8 |

### NC(=O)C1C(=O)NC(=O)C1c1ccccc1

| bond | radicals formed | bond dissociation enthalpy (kcal/mol) |
| --- | --- | --- |
| N-H | [NH]C(=O)C1C(=O)NC(=O)C1c1ccccc1 + [H] | 115.2 |
| C-H | NC(=O)C1C(=O)NC(=O)C1c1cc[c]cc1 + [H] | 113.0 |
| C-H | NC(=O)C1C(=O)NC(=O)C1c1c[c]ccc1 + [H] | 112.8 |
| C-H | NC(=O)C1C(=O)NC(=O)C1c1[c]cccc1 + [H] | 112.6 |
| C-N | [NH2] + O=[C]C1C(=O)NC(=O)C1c1ccccc1 | 105.0 |
| C-C | NC(=O)C1[CH]C(=O)NC1=O + [c]1ccccc1 | 98.2 |
| C-H | NC(=O)[C]1C(=O)NC(=O)C1c1ccccc1 + [H] | 91.0 |
| C-C | N[C]=O + O=C1[CH]C(c2ccccc2)C(=O)N1 | 84.4 |
| C-H | NC(=O)C1[C](c2ccccc2)C(=O)NC1=O + [H] | 83.7 |

### NC(=O)C1CC(=O)NC1=O

| bond | radicals formed | bond dissociation enthalpy (kcal/mol) |
| --- | --- | --- |
| N-H | NC(=O)C1CC(=O)[N]C1=O + [H] | 123.0 |
| N-H | [NH]C(=O)C1CC(=O)NC1=O + [H] | 115.1 |
| C-N | [NH2] + O=[C]C1CC(=O)NC1=O | 104.8 |
| C-H | NC(=O)C1[CH]C(=O)NC1=O + [H] | 96.4 |
| C-H | NC(=O)[C]1CC(=O)NC1=O + [H] | 89.8 |
| C-C | N[C]=O + O=C1[CH]CC(=O)N1 | 83.6 |

### NCC1C(=O)NC(=O)C1CCO

| bond | radicals formed | bond dissociation enthalpy (kcal/mol) |
| --- | --- | --- |
| N-H | NCC1C(=O)[N]C(=O)C1CCO + [H] | 122.3 |
| O-H | NCC1C(=O)NC(=O)C1CC[O] + [H] | 107.0 |
| N-H | [NH]CC1C(=O)NC(=O)C1CCO + [H] | 101.1 |
| C-H | NCC1C(=O)NC(=O)C1[CH]CO + [H] | 99.3 |
| C-O | [CH2]CC1C(=O)NC(=O)C1CN + [OH] | 96.3 |
| C-H | N[CH]C1C(=O)NC(=O)C1CCO + [H] | 93.3 |
| C-H | NCC1C(=O)NC(=O)C1C[CH]O + [H] | 92.8 |
| C-H | NC[C]1C(=O)NC(=O)C1CCO + [H] | 91.1 |
| C-H | NCC1[C](CCO)C(=O)NC1=O + [H] | 90.8 |
| C-C | [CH2]C1C(=O)NC(=O)C1CN + [CH2]O | 88.5 |
| C-N | [NH2] + [CH2]C1C(=O)NC(=O)C1CCO | 88.2 |
| C-C | NCC1[CH]C(=O)NC1=O + [CH2]CO | 87.7 |
| C-C | [CH2]N + O=C1[CH]C(CCO)C(=O)N1 | 79.5 |

### NCC1C(=O)NC(=O)C1c1ccccc1

| bond | radicals formed | bond dissociation enthalpy (kcal/mol) |
| --- | --- | --- |
| N-H | NCC1C(=O)[N]C(=O)C1c1ccccc1 + [H] | 121.4 |
| C-H | NCC1C(=O)NC(=O)C1c1cc[c]cc1 + [H] | 113.0 |
| C-H | NCC1C(=O)NC(=O)C1c1c[c]ccc1 + [H] | 112.8 |
| C-H | NCC1C(=O)NC(=O)C1c1[c]cccc1 + [H] | 112.1 |
| N-H | [NH]CC1C(=O)NC(=O)C1c1ccccc1 + [H] | 100.8 |
| C-C | NCC1[CH]C(=O)NC1=O + [c]1ccccc1 | 98.3 |
| C-H | N[CH]C1C(=O)NC(=O)C1c1ccccc1 + [H] | 93.4 |
| C-H | NC[C]1C(=O)NC(=O)C1c1ccccc1 + [H] | 93.2 |
| C-N | [NH2] + [CH2]C1C(=O)NC(=O)C1c1ccccc1 | 88.5 |
| C-H | NCC1[C](c2ccccc2)C(=O)NC1=O + [H] | 82.9 |
| C-C | [CH2]N + O=C1[CH]C(c2ccccc2)C(=O)N1 | 79.9 |

### NCC1CC(=O)NC1=O

| bond | radicals formed | bond dissociation enthalpy (kcal/mol) |
| --- | --- | --- |
| N-H | NCC1CC(=O)[N]C1=O + [H] | 122.1 |
| N-H | [NH]CC1CC(=O)NC1=O + [H] | 100.7 |
| C-H | NCC1[CH]C(=O)NC1=O + [H] | 96.2 |
| C-H | NC[C]1CC(=O)NC1=O + [H] | 93.0 |
| C-H | N[CH]C1CC(=O)NC1=O + [H] | 91.4 |
| C-N | [NH2] + [CH2]C1CC(=O)NC1=O | 88.1 |
| C-C | [CH2]N + O=C1[CH]CC(=O)N1 | 78.9 |

### Nc1ccc(C2C(=O)NC(=O)C2C(F)F)cc1

| bond | radicals formed | bond dissociation enthalpy (kcal/mol) |
| --- | --- | --- |
| C-F | Nc1ccc(C2C(=O)NC(=O)C2[CH]F)cc1 + [F] | 120.7 |
| C-H | Nc1[c]cc(C2C(=O)NC(=O)C2C(F)F)cc1 + [H] | 113.4 |
| C-H | Nc1c[c]c(C2C(=O)NC(=O)C2C(F)F)cc1 + [H] | 111.9 |
| C-N | [NH2] + O=C1NC(=O)C(C(F)F)C1c1cc[c]cc1 | 104.8 |
| C-H | Nc1ccc(C2C(=O)NC(=O)C2[C](F)F)cc1 + [H] | 103.1 |
| C-C | Nc1cc[c]cc1 + O=C1[CH]C(C(F)F)C(=O)N1 | 99.2 |
| C-H | Nc1ccc(C2[C](C(F)F)C(=O)NC2=O)cc1 + [H] | 95.8 |
| N-H | [NH]c1ccc(C2C(=O)NC(=O)C2C(F)F)cc1 + [H] | 91.5 |
| C-C | Nc1ccc(C2[CH]C(=O)NC2=O)cc1 + F[CH]F | 88.3 |
| C-H | Nc1ccc([C]2C(=O)NC(=O)C2C(F)F)cc1 + [H] | 80.4 |

### Nc1ccc(C2CC(=O)NC2=O)cc1

| bond | radicals formed | bond dissociation enthalpy (kcal/mol) |
| --- | --- | --- |
| C-H | Nc1[c]cc(C2CC(=O)NC2=O)cc1 + [H] | 113.5 |
| C-H | Nc1c[c]c(C2CC(=O)NC2=O)cc1 + [H] | 111.8 |
| C-N | [NH2] + O=C1CC(c2cc[c]cc2)C(=O)N1 | 104.8 |
| C-C | Nc1cc[c]cc1 + O=C1[CH]CC(=O)N1 | 97.2 |
| C-H | Nc1ccc(C2[CH]C(=O)NC2=O)cc1 + [H] | 94.6 |
| N-H | [NH]c1ccc(C2CC(=O)NC2=O)cc1 + [H] | 91.4 |
| C-H | Nc1ccc([C]2CC(=O)NC2=O)cc1 + [H] | 78.1 |